Calculated reaction thermochemistry (isolated molecules, 298.15 K, machine-learned potential, ±0.6 kcal/mol)

reaction: reaction enthalpy (kcal/mol)
CSCC=CC(=O)O + CO → COC(=O)C=CCSC + O: -5.1
CSCC=CC(=O)O + BrBr → CSCC(Br)C(Br)C(=O)O: -21.1
CSCC=CC(=O)O + Br → CSCC(Br)CC(=O)O: -15.8
CSCC=CC(=O)O + O → CSCCC(O)C(=O)O: -8.5
CSCC=CC(=O)O + ClCl → CSC(Cl)C=CC(=O)O + Cl: -26.6
CSCC=CC(=O)O → C=CCSC + O=C=O: -4.2
CSCC=CC(=O)O + [H][H] → CSCCCC(=O)O: -27.7
CSCC=CC(=O)O + C=CC=C → CSCC1CC=CCC1C(=O)O: -37.4
CSCC=CC(F)(F)F + C → CC=CCSC + FC(F)F: 6.0
CSCC=CC(F)(F)F + C=CC=C → CSCC1CC=CCC1C(F)(F)F: -39.7
CSCC=CC(F)(F)F + Br → CSCC(Br)CC(F)(F)F: -17.1
CSCC=CC(F)(F)F + Cl → CSCCC(Cl)C(F)(F)F: -13.1
CSCC=CC(F)(F)F + O → CSCCC(O)C(F)(F)F: -9.8
CSCC=CC(F)(F)F + C → C=CCSC + CC(F)(F)F: 0.3
CSCC=CC(F)(F)F + BrBr → CSCC(Br)C(Br)C(F)(F)F: -20.7
CSCC=CC(F)(F)F + [H][H] → CSCCCC(F)(F)F: -31.2
CSCC=CC1CC1 + C → C=CCSC + CC1CC1: 5.5
CSCC=CC1CC1 + [H][H] → CSCC=CC(C)C: -37.5
CSCC=CC1CC1 + O → CSCCC(O)C1CC1: -9.8
CSCC=CC1CC1 + ClCl → CSCC=CC1CC1Cl + Cl: -27.6
CSCC=CC1CC1 + ClCl → CSC(Cl)C=CC1CC1 + Cl: -27.0
CSCC=CC1CC1 + Br → CSCCC(Br)C1CC1: -17.2
CSCC=CC1CC1 + C → CC=CC1CC1 + CSC: 4.6
CSCC=CC1CC1 + [H][H] → CSCCCC1CC1: -26.8
CSCC=CCCO + BrBr → CSCC(Br)C(Br)CCO: -27.2
CSCC=CCCO + Br → CSCC(Br)CCCO: -15.5
CSCC=CCCO + Cl → CSCCC(Cl)CCO: -14.2
CSCC=CCCO + O → CSCC(O)CCCO: -10.8
CSCC=CCCO + Br → CSCCC(Br)CCO: -17.0
CSCC=CCCO → CSCC=CCC=O + [H][H]: 16.8
CSCC=CCCO + C → CCC=CCSC + CO: 5.7
CSCC=CCCO + C → CC=CCSC + CCO: 2.6
CSCC=CCN + Br → CSCC(Br)CCN: -15.8
CSCC=CCN + [H][H] → CSCCCCN: -27.2
CSCC=CCN + OO → CS(=O)CC=CCN + O: -53.0
CSCC=CCN + BrBr → CSCC(Br)C(Br)CN: -29.8
CSCC=CCN + Cl → CSCC(Cl)CCN: -14.4
CSCC=CCN + O → CSCCC(O)CN: -12.0
CSCC=CCN + ClCl → CSCC=CC(N)Cl + Cl: -34.9
CSCC=CCN + C → C=CCN + CCSC: 6.0
CSCC=CCO + ClCl → OCC=CCSCCl + Cl: -28.0
CSCC=CCO + O → CSCC(O)CCO: -12.3
CSCC=CCO + O → CSCCC(O)CO: -11.7
CSCC=CCO + Cl → CSCC(Cl)CCO: -14.2
CSCC=CCO + ClCl → CSC(Cl)C=CCO + Cl: -27.8
CSCC=CCO + Br → CSCC(Br)CCO: -17.9
CSCC=CCO + BrBr → CSCC(Br)C(Br)CO: -28.9
CSCC=CCO + C → C=CCSC + CCO: 4.3
CSCC=CF + ClCl → CSC(Cl)C=CF + Cl: -27.2
CSCC=CF + Br → CSCC(Br)CF: -15.4
CSCC=CF + Br → CSCCC(F)Br: -16.4
CSCC=CF + O → CSCC(O)CF: -10.9
CSCC=CF + [H][H] → CSCCCF: -28.3
CSCC=CF + BrBr → CSCC(Br)C(F)Br: -25.3
CSCC=CF + OO → CS(=O)CC=CF + O: -52.4
CSCC=CF + ClCl → FC=CCSCCl + Cl: -27.7
CSCC=CN + BrBr → CSCC(Br)C(N)Br: -28.7
CSCC=CN + ClCl → NC=CCSCCl + Cl: -29.2
CSCC=CN + Cl → CSCC(Cl)CN: -10.2
CSCC=CN + OO → CS(=O)CC=CN + O: -55.9
CSCC=CN + Cl → CSCCC(N)Cl: -14.7
CSCC=CN + Br → CSCCC(N)Br: -16.5
CSCC=CN + [H][H] → CSCCCN: -22.1